Computed conformers of C1CO[C@@H]2CNCNCC[C@@H]2C1 (gas phase, atoms numbered as in the SMILES, hydrogens last, from a machine-learned potential, ±0.4 kJ/mol)

conformer: shape | relative energy (kJ/mol)
- 1: C5 on C4 equatorial; C10 on C11 axial | 0.00
- 2: differs in other angles | 18.51
- 3: differs in other angles | 18.75
- 4: differs in other angles | 26.19